Electron affinities of radicals, computed (gas phase, 298.15 K, ±0.5 kcal/mol)

| radical | anion | electron affinity (kcal/mol) |
| --- | --- | --- |
| CCOC[NH] | CCOC[NH-] | 29.2 |
| NC(=O)[C]1CCC(Cl)CC1 | NC(=O)[C-]1CCC(Cl)CC1 | 37.5 |
| C=CO[C](C#N)C=CC(=C)C | C=CO[C-](C#N)C=CC(=C)C | 43.5 |
| CO[CH]S(=O)(=O)NCC(=O)O | CO[CH-]S(=O)(=O)NCC(=O)O | 53.2 |
| COCS(=O)(=O)N[CH]C(=O)O | COCS(=O)(=O)N[CH-]C(=O)O | 54.4 |
| CBc1ccc([NH])cc1 | CBc1ccc([NH-])cc1 | 54.6 |
| O=C([CH]c1ccccc1)C=CC(O)CF | O=C(C=CC(O)CF)[CH-]c1ccccc1 | 57.0 |
| N#C[CH][SiH2]Cc1ccc(F)cc1 | N#C[CH-][SiH2]Cc1ccc(F)cc1 | 57.3 |
| [CH2]C(=O)Nc1cc(C(F)(F)F)c(S(C)(=O)=O)o1 | [CH2-]C(=O)Nc1cc(C(F)(F)F)c(S(C)(=O)=O)o1 | 61.6 |
| FC1=C[N]C(Cc2ccccc2)=N1 | Fc1c[n-]c(Cc2ccccc2)n1 | 62.7 |
| [CH2]S(=O)(=O)c1oc(NC(C)=O)cc1C(F)(F)F | [CH2-]S(=O)(=O)c1oc(NC(C)=O)cc1C(F)(F)F | 64.4 |
| [O]C(C=CC(=O)Cc1ccccc1)CF | O=C(C=CC([O-])CF)Cc1ccccc1 | 67.5 |
| O=C(O)[CH]C=NCC(F)(F)F | O=C(O)[CH-]C=NCC(F)(F)F | 68.5 |
| [NH]C(=O)C1CCC(Cl)CC1 | [NH-]C(=O)C1CCC(Cl)CC1 | 71.7 |
| CC(=O)[N]c1cc(C(F)(F)F)c(S(C)(=O)=O)o1 | CC(=O)[N-]c1cc(C(F)(F)F)c(S(C)(=O)=O)o1 | 80.0 |
| [NH]C(=O)c1ccnc(C(=O)O)n1 | [NH-]C(=O)c1ccnc(C(=O)O)n1 | 85.7 |
| NC(=O)c1ccnc(C([O])=O)n1 | NC(=O)c1ccnc(C(=O)[O-])n1 | 87.6 |
| COCS(=O)(=O)[N]CC(=O)O | COCS(=O)(=O)[N-]CC(=O)O | 91.1 |
| [O]C(=O)CC=NCC(F)(F)F | O=C([O-])CC=NCC(F)(F)F | 91.4 |
| COCS(=O)(=O)NCC([O])=O | COCS(=O)(=O)NCC(=O)[O-] | 96.5 |